Calculated conformers (isolated molecules, atoms numbered as in the SMILES, hydrogens last, machine-learned potential, ±0.4 kJ/mol)

COc1ccc(CN(C)/C=C\CCl)cc1

conformer	shape	relative energy (kJ/mol)
1	C1-O2-C3-C4 0°; C5-C6-C7-N8 13°; C6-C7-N8-C9 79°; C7-N8-C10-C11 2°; C10-C11-C12-Cl13 -90°	0.00
2	C1-O2-C3-C4 0°; C5-C6-C7-N8 120°; C6-C7-N8-C9 -63°; C7-N8-C10-C11 -156°; C10-C11-C12-Cl13 -92°	0.69
3	C1-O2-C3-C4 0°; C5-C6-C7-N8 123°; C6-C7-N8-C9 -63°; C7-N8-C10-C11 -158°; C10-C11-C12-Cl13 -90°	0.79
4	C1-O2-C3-C4 -180°; C5-C6-C7-N8 -48°; C6-C7-N8-C9 -63°; C7-N8-C10-C11 -157°; C10-C11-C12-Cl13 -91°	0.82
5	C1-O2-C3-C4 0°; C5-C6-C7-N8 -63°; C6-C7-N8-C9 -64°; C7-N8-C10-C11 -154°; C10-C11-C12-Cl13 -92°	1.26

COc1ccc(CN(C)/C=C\CF)cc1

conformer	shape	relative energy (kJ/mol)
1	C1-O2-C3-C4 0°; C5-C6-C7-N8 19°; C6-C7-N8-C9 76°; C7-N8-C10-C11 2°; C10-C11-C12-F13 -81°	0.00
2	C1-O2-C3-C4 180°; C5-C6-C7-N8 -56°; C6-C7-N8-C9 -64°; C7-N8-C10-C11 -156°; C10-C11-C12-F13 -85°	0.21
3	C1-O2-C3-C4 -180°; C5-C6-C7-N8 -51°; C6-C7-N8-C9 -64°; C7-N8-C10-C11 -160°; C10-C11-C12-F13 -82°	0.24
4	C1-O2-C3-C4 -179°; C5-C6-C7-N8 -18°; C6-C7-N8-C9 -76°; C7-N8-C10-C11 -1°; C10-C11-C12-F13 81°	0.49
5	C1-O2-C3-C4 0°; C5-C6-C7-N8 -133°; C6-C7-N8-C9 65°; C7-N8-C10-C11 -159°; C10-C11-C12-F13 -82°	1.67